Geometry, computed (gas phase, Å, at the energy minimum)

23
C6H9BF2O4S
B -0.6695 -0.8384 -1.4513
C 1.5687 -0.8351 -0.2182
C 0.6293 2.0164 0.5934
F 2.3164 -0.3959 0.8321
S -0.7554 -0.7497 1.2513
O 0.1676 1.1622 -0.4602
O -0.7066 -2.2064 -1.5792
H -1.2400 2.1342 1.6327
O -1.4454 -3.9923 -2.6938
F 2.2321 -0.4663 -1.3450
C -1.4628 -2.8133 -2.5443
H 0.5432 3.0186 0.1815
H 1.5247 -1.9213 -0.1734
O -1.3174 -0.0212 -2.2965
C -0.2022 1.8804 1.8520
C 0.1710 -0.2317 -0.2357
H 1.6803 1.8144 0.7982
C -0.1276 0.4769 2.4285
H 0.1739 2.5949 2.5873
H -1.1395 0.8930 -2.0433
H -0.7692 0.3732 3.3017
H -2.0624 -2.1125 -3.1306
H 0.8910 0.2199 2.7129
SMILES: O=COB(O)[C@@]1(C(F)F)OCCCS1